Calculated positions (nm) and forces (kJ/mol/nm, ±9), distorted molecules. Atoms in the order of the SMILES, hydrogens last

**CN(C[SiH3])C(=O)CCF**

Energy above the relaxed shape: 24.3 kJ/mol

atom x y z Fx Fy Fz
C1 -0.1359 -0.1069 0.0740 4 7 34
N2 -0.0359 -0.0030 0.0641 22 41 15
C3 0.0254 0.0412 0.1893 -5 -15 -2
Si4 0.1820 -0.0569 0.2274 -23 1 -5
C5 0.0017 0.0593 -0.0505 -70 -121 71
O6 0.0862 0.1481 -0.0501 38 12 -14
C7 -0.0638 0.0154 -0.1799 889 148 -348
C8 -0.0036 0.0980 -0.2958 -5813 927 802
F9 -0.0740 0.0551 -0.4116 763 80 302
H10 -0.1641 -0.1430 -0.0242 0 -7 -24
H11 -0.0965 -0.1910 0.1311 -1 2 -7
H12 -0.2252 -0.0698 0.1248 -3 -5 -2
H13 -0.0482 0.0299 0.2691 3 6 0
H14 0.0497 0.1469 0.1802 4 2 1
H15 0.2780 -0.0427 0.1168 0 1 0
H16 0.2416 -0.0094 0.3537 4 1 7
H17 0.1462 -0.1996 0.2421 7 2 -4
H18 -0.1722 0.0256 -0.1736 75 171 -222
H19 -0.0424 -0.0898 -0.1994 -36 -45 68
H20 -0.0356 0.2041 -0.2815 701 -753 -148
H21 0.0952 0.0878 -0.3072 3442 -454 -529

**CC(=O)N/C=C/N(C)CN**

Energy above the relaxed shape: 228.0 kJ/mol

atom x y z Fx Fy Fz
C1 0.2525 0.1965 -0.2804 -498 588 349
C2 0.1352 0.1882 -0.1860 -3392 4188 2091
O3 0.0548 0.3166 -0.1400 4096 -6803 -2298
N4 0.1032 0.0628 -0.1431 -227 2030 -70
C5 -0.0021 0.0391 -0.0536 -209 68 118
C6 -0.0310 -0.0834 -0.0077 -67 -166 27
N7 -0.1398 -0.1175 0.0725 239 108 -140
C8 -0.2220 -0.0073 0.1170 -48 96 19
C9 -0.1092 -0.2160 0.1754 41 -86 43
N10 -0.0267 -0.1737 0.2870 -37 17 -37
H11 0.3277 0.2615 -0.2362 -9 7 -34
H12 0.2192 0.2425 -0.3731 14 31 -16
H13 0.2971 0.0997 -0.3023 -98 -79 88
H14 0.1582 -0.0146 -0.1757 127 -37 -98
H15 -0.0573 0.1282 -0.0286 58 93 -54
H16 0.0306 -0.1682 -0.0362 10 -19 15
H17 -0.2634 0.0446 0.0307 2 -5 6
H18 -0.3042 -0.0467 0.1765 3 2 -8
H19 -0.1666 0.0660 0.1771 -9 -28 -16
H20 -0.0593 -0.2994 0.1262 -5 2 2
H21 -0.2039 -0.2521 0.2152 -2 0 -1
H22 0.0609 -0.1351 0.2542 1 -2 13
H23 -0.0728 -0.1020 0.3414 8 -6 2

**CC(=O)[C@@H](C[N+](=O)[O-])C(=O)O**

Energy above the relaxed shape: 14.4 kJ/mol

atom x y z Fx Fy Fz
C1 0.0259 0.0122 0.2229 -12 -7 13
C2 -0.0238 -0.0499 0.0962 -30 -42 -5
O3 -0.0776 -0.1579 0.0906 30 58 0
C4 -0.0038 0.0306 -0.0338 -2 -44 72
C5 0.0331 -0.0607 -0.1482 -150 -1652 3026
N6 0.1684 -0.1211 -0.1275 9 -36 76
O7 0.2281 -0.0959 -0.0237 7 -8 -16
O8 0.2097 -0.1925 -0.2169 -6 24 -4
C9 -0.1328 0.1018 -0.0676 -5 -3 -33
O10 -0.1955 0.0873 -0.1690 20 1 25
O11 -0.1701 0.1848 0.0315 -26 9 -3
H12 0.1347 0.0172 0.2178 8 4 -2
H13 -0.0121 0.1138 0.2321 -1 2 -1
H14 -0.0045 -0.0478 0.3081 6 4 -7
H15 0.0728 0.1064 -0.0172 -4 -3 -6
H16 0.0367 -0.0133 -0.2361 144 1737 -3206
H17 -0.0359 -0.1442 -0.1558 -7 -38 65
H18 -0.2537 0.2249 0.0043 21 -7 4

**O=C(O)[C@@H]1C[C@H]1c1ccc([N+](=O)[O-])cc1**

Energy above the relaxed shape: 142.7 kJ/mol

atom x y z Fx Fy Fz
O1 -0.4077 0.0963 -0.0714 1669 2483 1262
C2 -0.3171 0.1713 -0.0307 336 -1437 -368
O3 -0.3283 0.2781 0.0577 -3734 -1918 -1308
C4 -0.1718 0.1464 -0.0633 -2039 -129 469
C5 -0.1349 0.0855 -0.1930 -3144 -320 -639
C6 -0.1319 0.0014 -0.0718 1877 422 254
C7 0.0000 -0.0358 -0.0158 1076 -3058 1561
C8 0.1172 0.0394 -0.0160 -1010 2703 -2483
C9 0.2390 -0.0008 0.0337 -1092 1374 -1059
C10 0.2443 -0.1197 0.0874 998 -3791 3350
N11 0.3692 -0.1671 0.1510 2591 819 -1673
O12 0.4716 -0.0959 0.1290 -1596 -757 702
O13 0.3758 -0.2776 0.2016 -508 293 303
C14 0.1381 -0.2043 0.1077 -2980 -1380 -1132
C15 0.0157 -0.1707 0.0472 -974 2283 -309
H16 -0.4322 0.2741 0.0676 2585 618 210
H17 -0.1036 0.2115 -0.0192 889 893 691
H18 -0.2262 0.0713 -0.2568 1358 79 283
H19 -0.0464 0.1241 -0.2300 1400 239 -1043
H20 -0.2074 -0.0702 -0.0580 -877 -631 39
H21 0.1194 0.1370 -0.0775 -223 -1328 1236
H22 0.3270 0.0534 0.0294 1241 1223 -259
H23 0.1367 -0.3039 0.1546 788 825 -83
H24 -0.0783 -0.2327 0.0545 1370 495 -2

**C#C[C@@H]1CC[C@H](Cl)C1**

Energy above the relaxed shape: 179.9 kJ/mol

atom x y z Fx Fy Fz
C1 0.2020 -0.2354 0.0823 -2222 3931 -499
C2 0.1473 -0.1273 0.0650 558 -538 286
C3 0.0713 0.0005 0.0551 594 -3350 -2893
C4 -0.0678 -0.0223 0.0993 -927 1588 -3791
C5 -0.1329 0.0996 0.0382 -2941 1436 -3131
C6 -0.0806 0.0897 -0.1146 -4439 1081 151
Cl7 -0.1786 -0.0404 -0.2133 470 988 870
C8 0.0512 0.0472 -0.1032 5255 1039 3704
H9 0.2644 -0.3130 0.0806 1738 -2597 118
H10 0.1252 0.0759 0.1027 417 1198 1053
H11 -0.1207 -0.1110 0.0645 578 -33 -260
H12 -0.0831 -0.0117 0.1941 -400 -8 5790
H13 -0.2486 0.0997 0.0292 1737 -212 512
H14 -0.1095 0.2069 0.0727 256 -1785 -28
H15 -0.0955 0.1831 -0.1701 -125 -464 101
H16 0.0912 -0.0254 -0.1628 412 -1915 -1692
H17 0.1275 0.1300 -0.1091 -957 -357 -292

**NCSCC(N)=O**

Energy above the relaxed shape: 11.0 kJ/mol

atom x y z Fx Fy Fz
N1 -0.0311 0.0553 -0.2078 1442 985 -947
C2 -0.1309 0.0927 -0.1175 -102 1261 848
S3 -0.0802 0.1304 0.0571 5 -254 40
C4 -0.0521 -0.0385 0.1167 -479 -252 -219
C5 0.0777 -0.0973 0.0701 456 -747 -1673
N6 0.1871 -0.0669 0.1439 -880 632 832
O7 0.0860 -0.1668 -0.0322 -205 640 1122
H8 0.0113 -0.0325 -0.1857 88 -539 220
H9 0.0458 0.1256 -0.2100 -959 -772 -35
H10 -0.2098 0.0213 -0.1111 -440 -622 -8
H11 -0.1752 0.1886 -0.1452 13 -114 -158
H12 -0.1345 -0.1024 0.0827 256 141 8
H13 -0.0554 -0.0360 0.2242 -15 131 499
H14 0.2762 -0.0842 0.1048 656 -201 -358
H15 0.1789 0.0097 0.2094 161 -289 -170